Electron affinities of radicals, computed (gas phase, 298.15 K, machine-learned potential, ±0.02 eV)

radical: anion; electron affinity (eV)
[CH2]C(=O)Nc1cocc1N(C)C: [CH2-]C(=O)Nc1cocc1N(C)C; 1.795
[NH]c1ccc(C(=C=O)COc2ccccc2)cc1: [NH-]c1ccc(C(=C=O)COc2ccccc2)cc1; 1.878
[CH2]C(=O)Nc1cccc(C=CCCC)c1: [CH2-]C(=O)Nc1cccc(C=CCCC)c1; 1.942
[CH2]C(=O)Nc1nccc(SC)n1: [CH2-]C(=O)Nc1nccc(SC)n1; 2.091
CC(=O)[N]c1cocc1N(C)C: CC(=O)[N-]c1cocc1N(C)C; 2.549
CCCC=Cc1cccc([N]C(C)=O)c1: CCCC=Cc1cccc([N-]C(C)=O)c1; 2.742
CSc1ccnc([N]C(C)=O)n1: CSc1ccnc([N-]C(C)=O)n1; 3.104